# Calculated reaction enthalpies from bond strengths (isolated molecules, 298.15 K, bond dissociation enthalpies in kJ/mol, ±2 kJ/mol)

C#Cc1ccc(B(OCc2ccncc2)OC(=O)O)c(C)n1 + ClCl -> Cl + C#Cc1ccc(B(OC(=O)O)OC(Cl)c2ccncc2)c(C)n1: ΔH -123.9 kJ/mol
  broken: H-C in C#Cc1ccc(B(OCc2ccncc2)OC(=O)O)c(C)n1 354.6, Cl-Cl in ClCl 242.0
  formed: H-Cl in Cl 431.1, C-Cl in C#Cc1ccc(B(OC(=O)O)OC(Cl)c2ccncc2)c(C)n1 289.4

N#Cc1cncc(C(N)=O)c1 + C -> CC(N)=O + N#Cc1cccnc1: ΔH 14.1 kJ/mol
  broken: C-C in N#Cc1cncc(C(N)=O)c1 419.5, C-H in C 438.0
  formed: C-C in CC(N)=O 366.9, C-H in N#Cc1cccnc1 476.5

O=S(=O)(OC[SiH3])c1ccccc1 + F -> FC[SiH3] + O=S(=O)(O)c1ccccc1: ΔH 27.6 kJ/mol
  broken: C-O in O=S(=O)(OC[SiH3])c1ccccc1 343.9, F-H in F 570.3
  formed: C-F in FC[SiH3] 434.3, O-H in O=S(=O)(O)c1ccccc1 452.3